Computed deprotonation enthalpies (isolated molecules, 298.15 K, ±0.02 eV)

**[N-]=[N+]=CC(=O)CCl**

{"ion_formed": "[N-]=[N+]=CC(=O)[CH-]Cl", "atom": "C", "deprotonation_enthalpy_ev": 15.406}

**NC(=O)c1cc(S)n[nH]1**

{"ion_formed": "NC(=O)c1cc(S)n[n-]1", "atom": "N", "deprotonation_enthalpy_ev": 14.515}
{"ion_formed": "NC(=O)c1cc([S-])n[nH]1", "atom": "S", "deprotonation_enthalpy_ev": 14.662}
{"ion_formed": "[NH-]C(=O)c1cc(S)n[nH]1", "atom": "N", "deprotonation_enthalpy_ev": 14.959}

**CC(C)(C)C1CCCC(C(N)=O)N1**

{"ion_formed": "CC(C)(C)C1CCCC(C([NH-])=O)N1", "atom": "N", "deprotonation_enthalpy_ev": 15.498}
{"ion_formed": "CC(C)(C)C1CCCC(C(N)=O)[N-]1", "atom": "N", "deprotonation_enthalpy_ev": 16.080}
{"ion_formed": "CC(C)(C)C1CCC[C-](C(N)=O)N1", "atom": "C", "deprotonation_enthalpy_ev": 16.223}